# Computed bonds broken and formed (gas phase, 298.15 K, bond dissociation enthalpies in kJ/mol, ±2 kJ/mol)

CC(=O)NCOC(=O)CF + C -> CNC(C)=O + COC(=O)CF; broken N-C in CC(=O)NCOC(=O)CF 415.8, C-H in C 438.0; formed N-C in CNC(C)=O 394.4, C-H in COC(=O)CF 417.8; ΔH 853.8 - 812.2 = 41.6 kJ/mol

CC(=O)NCOC(=O)CO + C -> COCC(=O)OCNC(C)=O + [H][H]; broken O-H in CC(=O)NCOC(=O)CO 458.0, C-H in C 438.0; formed O-C in COCC(=O)OCNC(C)=O 356.0, H-H in [H][H] 435.4; ΔH 896.0 - 791.4 = 104.6 kJ/mol

CC(=O)NCOC(=O)COC(C)=O + C -> CC(C)=O + CC(=O)NCOC(=O)CO; broken C-O in CC(=O)NCOC(=O)COC(C)=O 433.1, C-H in C 438.0; formed C-C in CC(C)=O 352.2, O-H in CC(=O)NCOC(=O)CO 458.0; ΔH 871.1 - 810.2 = 60.9 kJ/mol